# Computed bond dissociation enthalpy by substituent (isolated molecules, 298.15 K, machine-learned potential, ±0.6 kcal/mol)

| substituent | molecule | product | bond dissociation enthalpy (kcal/mol) |
| --- | --- | --- | --- |
| tert-butyl | CC(C)(C)c1ccc(C=O)nn1 | CC(C)(C)c1c[c]c(C=O)nn1 + [H] | 113.1 |
| isopropyl | CC(C)c1ccc(C=O)nn1 | CC(C)c1c[c]c(C=O)nn1 + [H] | 113.2 |
| aminomethyl | NCc1ccc(C=O)nn1 | NCc1c[c]c(C=O)nn1 + [H] | 113.3 |
| ethyl | CCc1ccc(C=O)nn1 | CCc1c[c]c(C=O)nn1 + [H] | 113.3 |
| phenyl | O=Cc1ccc(-c2ccccc2)nn1 | O=Cc1[c]cc(-c2ccccc2)nn1 + [H] | 113.5 |
| vinyl | C=Cc1ccc(C=O)nn1 | C=Cc1c[c]c(C=O)nn1 + [H] | 113.5 |
| ethynyl | C#Cc1ccc(C=O)nn1 | C#Cc1c[c]c(C=O)nn1 + [H] | 113.8 |
| methylthio | CSc1ccc(C=O)nn1 | CSc1c[c]c(C=O)nn1 + [H] | 113.9 |
| acetyl | CC(=O)c1ccc(C=O)nn1 | CC(=O)c1c[c]c(C=O)nn1 + [H] | 113.9 |
| methoxy | COc1ccc(C=O)nn1 | COc1c[c]c(C=O)nn1 + [H] | 114.0 |
| mercapto | O=Cc1ccc(S)nn1 | O=Cc1[c]cc(S)nn1 + [H] | 114.0 |
| bromo | O=Cc1ccc(Br)nn1 | O=Cc1[c]cc(Br)nn1 + [H] | 114.0 |
| acetamido | CC(=O)Nc1ccc(C=O)nn1 | CC(=O)Nc1c[c]c(C=O)nn1 + [H] | 114.1 |
| chloro | O=Cc1ccc(Cl)nn1 | O=Cc1[c]cc(Cl)nn1 + [H] | 114.1 |
| acetoxy | CC(=O)Oc1ccc(C=O)nn1 | CC(=O)Oc1c[c]c(C=O)nn1 + [H] | 114.2 |
| carbamoyl | NC(=O)c1ccc(C=O)nn1 | NC(=O)c1c[c]c(C=O)nn1 + [H] | 114.3 |
| hydroxymethyl | O=Cc1ccc(CO)nn1 | O=Cc1[c]cc(CO)nn1 + [H] | 114.3 |
| fluoro | O=Cc1ccc(F)nn1 | O=Cc1[c]cc(F)nn1 + [H] | 114.4 |
| methylsulfonyl | CS(=O)(=O)c1ccc(C=O)nn1 | CS(=O)(=O)c1c[c]c(C=O)nn1 + [H] | 114.5 |
| carboxy | O=Cc1ccc(C(=O)O)nn1 | O=Cc1[c]cc(C(=O)O)nn1 + [H] | 114.9 |